## Enthalpies of isomers, calculated (isolated molecules, 298.15 K)

### C15H10O3 (±0.03 eV)

| isomer | enthalpy above the lowest of these (eV) |
| --- | --- |
| O=C(O)c1ccc2cc(-c3ccccc3)oc2c1 | 0.000 |
| O=C(O)c1cc2ccc(-c3ccccc3)cc2o1 | 0.242 |
| O=c1cc(Oc2ccccc2)oc2ccccc12 | 1.113 |

### C16H28N3O2PS2 (±0.015 eV)

| isomer | enthalpy above the lowest of these (eV) |
| --- | --- |
| CO[C@@]1(SC)c2cn([C@H](O)[C@@H]3CCSC3)cc2C[C@@]1(NN)P(C)C | 0.000 |
| CO[C@@]1(SC)c2cn([C@@H](O)[C@H]3CCSC3)cc2C[C@@]1(NN)P(C)C | 0.078 |
| CO[C@@]1(SC)c2cn([C@@H](O)[C@H]3CCSC3)cc2C[C@]1(NN)P(C)C | 0.119 |
| CO[C@@]1(SC)c2cn([C@@H](O)[C@@H]3CCSC3)cc2C[C@]1(NN)P(C)C | 0.175 |

### C7H9NO3 (±0.009 eV)

| isomer | enthalpy above the lowest of these (eV) |
| --- | --- |
| C#C/C=N\OC(=O)CCOC | 0.000 |
| C#C/C=N/OC(=O)CCOC | 0.016 |

### C9H12BNO2 (±0.01 eV)

| isomer | enthalpy above the lowest of these (eV) |
| --- | --- |
| Cc1ccc([C@@H]2N[C@H]2B(O)O)cc1 | 0.000 |
| Cc1ccc([C@@H]2N[C@@H]2B(O)O)cc1 | 0.018 |

### C7H10NO4P (±0.02 eV)

| isomer | enthalpy above the lowest of these (eV) |
| --- | --- |
| Nc1ccc(COP(=O)(O)O)cc1 | 0.000 |
| NCc1cccc(OP(=O)(O)O)c1 | 0.260 |
| CO[P@@](=O)(O)OCc1ccncc1 | 0.894 |
| COP(=O)(OC)Oc1ccccn1 | 1.163 |
| CP(C)[C@@H]1C(=O)NC(=O)[C@H]1C(=O)O | 2.398 |
| COc1nocc1[P@@](CO)CC=O | 6.563 |

### C11H17N5O4S (±0.013 eV)

| isomer | enthalpy above the lowest of these (eV) |
| --- | --- |
| CS(=O)(=O)[C@@H]1C[C@@H]2CCC[C@@H]2N[C@H]1C(=O)Oc1nn[nH]n1 | 0.000 |
| CS(=O)(=O)[C@@H]1C[C@@H]2CCC[C@H]2N[C@@H]1C(=O)Oc1nn[nH]n1 | 0.028 |
| CS(=O)(=O)[C@@H]1C[C@H]2CCC[C@@H]2N[C@@H]1C(=O)Oc1nn[nH]n1 | 0.031 |
| CS(=O)(=O)[C@@H]1C[C@@H]2CCC[C@@H]2N[C@@H]1C(=O)Oc1nn[nH]n1 | 0.143 |

### C11H18O2SSi (±0.03 eV)

| isomer | enthalpy above the lowest of these (eV) |
| --- | --- |
| C[Si](C)(C)[C@@H](c1ccccc1)S(C)(=O)=O | 0.000 |
| C[Si](C)(C)Cc1cccc(S(C)(=O)=O)c1 | 0.118 |
| CC[Si](C)(C)c1cccc(S(C)(=O)=O)c1 | 0.383 |

### C10H14O2 (±0.01 eV)

| isomer | enthalpy above the lowest of these (eV) |
| --- | --- |
| C=C[C@@H](COC)O/C=C\C#CC | 0.000 |
| C=C[C@@H](COC)O/C=C/C#CC | 0.015 |